Geometry of C#Cc1ccnc(NNC#CBr)c1NC(=O)n1ncnn1, C11H7BrN8O (calculated, gas phase, Å, at the energy minimum)

Rotational constants (GHz): 0.326, 0.115, 0.096

28
C#Cc1ccnc(NNC#CBr)c1NC(=O)n1ncnn1 C11H7BrN8O
C -0.623 -0.036 -3.924
C -0.830 -0.556 -2.855
C -1.055 -1.119 -1.562
C -1.954 -2.175 -1.375
C -2.141 -2.646 -0.093
N -1.519 -2.142 0.979
C -0.681 -1.126 0.817
N -0.129 -0.555 1.956
N -0.488 -1.141 3.190
C -1.544 -0.512 3.779
C -2.436 0.060 4.351
Br -3.763 0.912 5.204
C -0.396 -0.587 -0.456
N 0.435 0.536 -0.650
C 1.685 0.652 -0.164
O 2.263 -0.076 0.599
N 2.331 1.840 -0.673
N 3.530 2.240 -0.274
C 3.696 3.319 -1.014
N 2.643 3.567 -1.836
N 1.785 2.620 -1.608
H -0.448 0.409 -4.873
H -2.480 -2.600 -2.215
H -2.824 -3.462 0.101
H 0.870 -0.404 1.900
H -0.684 -2.128 3.060
H 0.184 1.174 -1.395
H 4.573 3.936 -0.968